Vibrations (calculated, isolated molecules, harmonic):

CC(=O)N/C(=C\[C@H](C)c1cncc(P(C)C)c1)C(=O)[C@@H]1CS1, C16H21N2O2PS

Frequencies (harmonic, cm-1): 16, 19, 24, 42, 47, 59, 88, 92, 102, 112, 126, 138, 142, 175, 182, 206, 212, 224, 232, 260, 267, 278, 278, 288, 312, 343, 351, 395, 412, 449, 471, 480, 543, 571, 594, 601, 622, 633, 653, 674, 684, 694, 722, 729, 737, 776, 827, 849, 866, 880, 884, 905, 924, 934, 938, 952, 967, 975, 977, 993, 1023, 1036, 1043, 1061, 1069, 1089, 1099, 1103, 1131, 1140, 1164, 1185, 1234, 1242, 1265, 1277, 1311, 1314, 1324, 1331, 1366, 1383, 1406, 1411, 1426, 1444, 1464, 1468, 1473, 1474, 1476, 1479, 1483, 1497, 1503, 1506, 1537, 1602, 1628, 1688, 1718, 1759, 3028, 3030, 3033, 3049, 3052, 3108, 3118, 3119, 3125, 3126, 3127, 3129, 3140, 3146, 3166, 3167, 3173, 3183, 3183, 3248, 3590
Zero-point energy: 216.7 kcal/mol
Entropy at 298.15 K (vibrations below 60 cm^-1 counted as 60): 687.9 J/(mol K)
Rotational constants (GHz): 0.288, 0.171, 0.137

CO[C@H](C)Cl, C3H7ClO

Frequencies (harmonic, cm-1): 124, 199, 238, 272, 326, 426, 514, 643, 890, 1025, 1096, 1132, 1185, 1191, 1241, 1308, 1388, 1427, 1480, 1490, 1498, 1499, 1518, 3024, 3055, 3059, 3102, 3143, 3161, 3163
Zero-point energy: 62.6 kcal/mol
Entropy at 298.15 K (vibrations below 60 cm^-1 counted as 60): 328.4 J/(mol K)
Rotational constants (GHz): 4.886, 3.431, 2.164

Cc1cccc2ccc(S(N)(=O)=O)cc12, C11H11NO2S

Frequencies (harmonic, cm-1): 27, 68, 129, 140, 167, 179, 192, 237, 252, 283, 351, 375, 415, 425, 473, 494, 514, 520, 538, 549, 565, 617, 660, 670, 720, 767, 789, 842, 852, 873, 912, 915, 932, 980, 993, 998, 1064, 1082, 1089, 1092, 1121, 1165, 1188, 1198, 1228, 1266, 1291, 1361, 1400, 1409, 1414, 1421, 1473, 1486, 1494, 1510, 1543, 1590, 1632, 1640, 1669, 3038, 3101, 3132, 3177, 3183, 3184, 3203, 3211, 3218, 3538, 3654
Zero-point energy: 127.1 kcal/mol
Entropy at 298.15 K (vibrations below 60 cm^-1 counted as 60): 472.7 J/(mol K)
Rotational constants (GHz): 1.222, 0.338, 0.280